Acidities, computed (isolated molecules, 298.15 K, ±2 kJ/mol)

CC(C)c1c[nH]c(Cc2ccccc2)n1

{"ion_formed": "CC(C)c1c[n-]c(Cc2ccccc2)n1", "atom": "N", "deprotonation_enthalpy_kj_per_mol": 1450}

CNC(=O)NCS

{"ion_formed": "CNC(=O)NC[S-]", "atom": "S", "deprotonation_enthalpy_kj_per_mol": 1421}
{"ion_formed": "CNC(=O)[N-]CS", "atom": "N", "deprotonation_enthalpy_kj_per_mol": 1478}
{"ion_formed": "C[N-]C(=O)NCS", "atom": "N", "deprotonation_enthalpy_kj_per_mol": 1484}

CN(C)CC(=O)c1cccc(-c2ccccc2)c1

{"ion_formed": "CN(C)[CH-]C(=O)c1cccc(-c2ccccc2)c1", "atom": "C", "deprotonation_enthalpy_kj_per_mol": 1495}

COC(=O)COC(=O)C(N)C(C)=O

{"ion_formed": "COC(=O)COC(=O)[C-](N)C(C)=O", "atom": "C", "deprotonation_enthalpy_kj_per_mol": 1422}
{"ion_formed": "[CH2-]C(=O)C(N)C(=O)OCC(=O)OC", "atom": "C", "deprotonation_enthalpy_kj_per_mol": 1495}
{"ion_formed": "COC(=O)[CH-]OC(=O)C(N)C(C)=O", "atom": "C", "deprotonation_enthalpy_kj_per_mol": 1497}
{"ion_formed": "COC(=O)COC(=O)C([NH-])C(C)=O", "atom": "N", "deprotonation_enthalpy_kj_per_mol": 1577}

C#CC(=O)C=CCO

{"ion_formed": "[C-]#CC(=O)C=CCO", "atom": "C", "deprotonation_enthalpy_kj_per_mol": 1481}
{"ion_formed": "C#CC(=O)C=CC[O-]", "atom": "O", "deprotonation_enthalpy_kj_per_mol": 1509}

Nc1ccc(CC(O)CO)cc1

{"ion_formed": "Nc1ccc(CC([O-])CO)cc1", "atom": "O", "deprotonation_enthalpy_kj_per_mol": 1506}
{"ion_formed": "[NH-]c1ccc(CC(O)CO)cc1", "atom": "N", "deprotonation_enthalpy_kj_per_mol": 1507}
{"ion_formed": "Nc1ccc(CC(O)C[O-])cc1", "atom": "O", "deprotonation_enthalpy_kj_per_mol": 1519}

Nc1cocc1CO

{"ion_formed": "[NH-]c1cocc1CO", "atom": "N", "deprotonation_enthalpy_kj_per_mol": 1514}
{"ion_formed": "Nc1cocc1C[O-]", "atom": "O", "deprotonation_enthalpy_kj_per_mol": 1522}

CC(C)C1CCN(C(=O)O)C1

{"ion_formed": "CC(C)C1CCN(C(=O)[O-])C1", "atom": "O", "deprotonation_enthalpy_kj_per_mol": 1456}

CC(=O)c1cc(NS(=O)(=O)c2nnon2)c[nH]1

{"ion_formed": "CC(=O)c1cc([N-]S(=O)(=O)c2nnon2)c[nH]1", "atom": "N", "deprotonation_enthalpy_kj_per_mol": 1334}
{"ion_formed": "CC(=O)c1cc(NS(=O)(=O)c2nnon2)c[n-]1", "atom": "N", "deprotonation_enthalpy_kj_per_mol": 1387}
{"ion_formed": "[CH2-]C(=O)c1cc(NS(=O)(=O)c2nnon2)c[nH]1", "atom": "C", "deprotonation_enthalpy_kj_per_mol": 1467}

CC(=O)Oc1cccc(CCC(C)C)c1

{"ion_formed": "[CH2-]C(=O)Oc1cccc(CCC(C)C)c1", "atom": "C", "deprotonation_enthalpy_kj_per_mol": 1512}